**Conformers, computed (gas phase, atoms numbered as in the SMILES, hydrogens last, machine-learned potential, ±0.1 kcal/mol)**

O=C[C@@H](F)Cc1nnc(SCN[C@@H]2OC[C@H]3NCC[C@@H]23)s1:

conformer: shape | relative energy (kcal/mol)
1: O1-C2-C3-F4 176°; C2-C3-C5-C6 -62°; C3-C5-C6-N7 24°; N8-C9-S10-C11 -28°; C9-S10-C11-N12 -78° | 0.00
2: O1-C2-C3-F4 -137°; C2-C3-C5-C6 73°; C3-C5-C6-N7 46°; N8-C9-S10-C11 11°; C9-S10-C11-N12 -72°; hydrogen bond N12-H···N8 2.27 Å | 2.66
3: O1-C2-C3-F4 151°; C2-C3-C5-C6 68°; C3-C5-C6-N7 -111°; N8-C9-S10-C11 20°; C9-S10-C11-N12 94° | 4.47
4: O1-C2-C3-F4 -166°; C2-C3-C5-C6 174°; C3-C5-C6-N7 -98°; N8-C9-S10-C11 12°; C9-S10-C11-N12 166° | 4.57
5: O1-C2-C3-F4 3°; C2-C3-C5-C6 -52°; C3-C5-C6-N7 117°; N8-C9-S10-C11 -155°; C9-S10-C11-N12 60° | 6.18

O=C[C@@H](F)Cc1nnc(SCN[C@@H]2OC[C@H]3NCC[C@H]23)s1:

1: O1-C2-C3-F4 141°; C2-C3-C5-C6 66°; C3-C5-C6-N7 -94°; N8-C9-S10-C11 18°; C9-S10-C11-N12 47°; hydrogen bond N12-H···N8 2.19 Å | 0.00
2: O1-C2-C3-F4 -163°; C2-C3-C5-C6 174°; C3-C5-C6-N7 -83°; N8-C9-S10-C11 8°; C9-S10-C11-N12 -67°; hydrogen bond N12-H···N8 2.28 Å | 1.81
3: O1-C2-C3-F4 -136°; C2-C3-C5-C6 74°; C3-C5-C6-N7 38°; N8-C9-S10-C11 -1°; C9-S10-C11-N12 68° | 2.99
4: O1-C2-C3-F4 174°; C2-C3-C5-C6 -57°; C3-C5-C6-N7 -93°; N8-C9-S10-C11 109°; C9-S10-C11-N12 -68° | 3.71

O=C[C@@H](F)Cc1nnc(SCN[C@H]2OC[C@@H]3NCC[C@@H]32)s1:

1: O1-C2-C3-F4 -163°; C2-C3-C5-C6 168°; C3-C5-C6-N7 -27°; N8-C9-S10-C11 -3°; C9-S10-C11-N12 65°; hydrogen bond N12-H···N8 2.28 Å | 0.00
2: O1-C2-C3-F4 -138°; C2-C3-C5-C6 72°; C3-C5-C6-N7 36°; N8-C9-S10-C11 4°; C9-S10-C11-N12 -65°; hydrogen bond N12-H···N8 2.28 Å | 1.41
3: O1-C2-C3-F4 161°; C2-C3-C5-C6 -63°; C3-C5-C6-N7 79°; N8-C9-S10-C11 1°; C9-S10-C11-N12 -67° | 2.71
4: O1-C2-C3-F4 -174°; C2-C3-C5-C6 176°; C3-C5-C6-N7 116°; N8-C9-S10-C11 -17°; C9-S10-C11-N12 -54° | 3.82
5: O1-C2-C3-F4 -12°; C2-C3-C5-C6 71°; C3-C5-C6-N7 0°; N8-C9-S10-C11 -8°; C9-S10-C11-N12 71° | 6.15

O=C[C@@H](F)Nc1nnon1:

1: O1-C2-C3-F4 -127°; C2-C3-N5-C6 156°; C3-N5-C6-N7 -172° | 0.00
2: O1-C2-C3-F4 172°; C2-C3-N5-C6 -54°; C3-N5-C6-N7 -169° | 1.87
3: O1-C2-C3-F4 128°; C2-C3-N5-C6 165°; C3-N5-C6-N7 -26° | 2.66
4: O1-C2-C3-F4 -7°; C2-C3-N5-C6 162°; C3-N5-C6-N7 -32° | 2.70

O=C[C@@H](F)OC(=O)c1nnsn1:

1: O1-C2-C3-F4 177°; C2-C3-O5-C6 -48°; C3-O5-C6-O7 2°; O5-C6-C8-N9 176° | 0.00
2: O1-C2-C3-F4 178°; C2-C3-O5-C6 -48°; C3-O5-C6-O7 2°; O5-C6-C8-N9 2° | 0.02
3: O1-C2-C3-F4 133°; C2-C3-O5-C6 159°; C3-O5-C6-O7 0°; O5-C6-C8-N9 2° | 0.29
4: O1-C2-C3-F4 15°; C2-C3-O5-C6 158°; C3-O5-C6-O7 -4°; O5-C6-C8-N9 -176° | 1.09
5: O1-C2-C3-F4 16°; C2-C3-O5-C6 157°; C3-O5-C6-O7 -3°; O5-C6-C8-N9 6° | 1.10

O=CC(O)(O)Cc1ccccc1Oc1cccc2ccccc12:

1: O1-C2-C3-O4 2°; C2-C3-O4-H25 -3°; C2-C3-O5-H26 -81°; C2-C3-C6-C7 70°; C3-C6-C7-C8 99°; hydrogen bond O4-H···O1 2.02 Å | 0.00
2: O1-C2-C3-O4 -117°; C2-C3-O4-H25 -153°; C2-C3-O5-H26 -19°; C2-C3-C6-C7 62°; C3-C6-C7-C8 -98°; hydrogen bond O5-H···O1 2.10 Å | 0.71
3: O1-C2-C3-O4 6°; C2-C3-O4-H25 7°; C2-C3-O5-H26 -163°; C2-C3-C6-C7 61°; C3-C6-C7-C8 91°; hydrogen bond O4-H···O1 2.06 Å | 1.04
4: O1-C2-C3-O4 -117°; C2-C3-O4-H25 -148°; C2-C3-O5-H26 -19°; C2-C3-C6-C7 63°; C3-C6-C7-C8 -98°; hydrogen bond O5-H···O1 2.09 Å | 1.17